# Calculated deprotonation enthalpies (isolated molecules, 298.15 K, machine-learned potential, ±2 kJ/mol)

## CC#CCC(=O)CCO

ion formed	atom	deprotonation enthalpy (kJ/mol)
CC#C[CH-]C(=O)CCO	C	1438
CC#CCC(=O)[CH-]CO	C	1486
CC#CCC(=O)CC[O-]	O	1527

## CC(=O)C(O)P(C)C

ion formed	atom	deprotonation enthalpy (kJ/mol)
CC(=O)[C-](O)P(C)C	C	1471
[CH2-]C(=O)C(O)P(C)C	C	1483
CC(=O)C([O-])P(C)C	O	1499